# Vibrations (calculated, gas phase, harmonic)

## C=C[C@H](OC(C)=O)S/C=C\c1ccccc1, C13H14O2S

Frequencies (harmonic, cm-1): 10, 23, 45, 50, 74, 77, 100, 108, 160, 183, 188, 239, 248, 340, 396, 401, 411, 436, 499, 535, 557, 601, 621, 629, 651, 676, 688, 706, 736, 786, 802, 852, 862, 918, 926, 950, 952, 962, 986, 1004, 1015, 1016, 1030, 1044, 1051, 1071, 1109, 1136, 1173, 1204, 1207, 1245, 1259, 1276, 1321, 1334, 1357, 1365, 1399, 1410, 1450, 1479, 1480, 1487, 1532, 1619, 1646, 1652, 1690, 1815, 3066, 3090, 3142, 3152, 3163, 3173, 3183, 3184, 3185, 3185, 3193, 3204, 3210, 3258
Zero-point energy: 149.6 kcal/mol
Entropy at 298.15 K (vibrations below 60 cm^-1 counted as 60): 548.1 J/(mol K)
Rotational constants (GHz): 0.972, 0.215, 0.196

## CC#CCC(=O)O/N=C/C(C)=O, C8H9NO3

Frequencies (harmonic, cm-1): 17, 20, 36, 49, 67, 97, 107, 150, 190, 207, 256, 264, 303, 363, 394, 428, 543, 556, 565, 584, 724, 793, 838, 946, 952, 954, 975, 1033, 1054, 1057, 1060, 1113, 1181, 1239, 1262, 1340, 1377, 1409, 1421, 1456, 1468, 1477, 1492, 1492, 1654, 1756, 1872, 2335, 3052, 3054, 3058, 3092, 3127, 3129, 3131, 3155, 3174
Zero-point energy: 98.5 kcal/mol
Entropy at 298.15 K (vibrations below 60 cm^-1 counted as 60): 502.1 J/(mol K)
Rotational constants (GHz): 4.212, 0.276, 0.260

## O=C(Cc1ccccc1C(F)F)c1cccc2nnncc12, C16H11F2N3O

Frequencies (harmonic, cm-1): 15, 19, 42, 71, 75, 94, 129, 155, 165, 177, 208, 216, 261, 346, 360, 363, 376, 384, 444, 450, 482, 493, 526, 556, 567, 578, 596, 604, 668, 679, 697, 735, 763, 777, 781, 822, 834, 852, 865, 892, 896, 905, 938, 963, 969, 974, 996, 1006, 1009, 1060, 1068, 1084, 1107, 1126, 1137, 1172, 1180, 1197, 1206, 1226, 1252, 1269, 1279, 1301, 1318, 1340, 1357, 1374, 1376, 1411, 1425, 1477, 1485, 1490, 1497, 1538, 1574, 1629, 1635, 1651, 1662, 1750, 3044, 3112, 3131, 3178, 3182, 3193, 3198, 3205, 3213, 3218, 3227
Zero-point energy: 152.0 kcal/mol
Entropy at 298.15 K (vibrations below 60 cm^-1 counted as 60): 563.7 J/(mol K)
Rotational constants (GHz): 0.604, 0.165, 0.160

## C#Cc1ccc(C2CC2)s1, C9H8S

Frequencies (harmonic, cm-1): 33, 82, 116, 171, 195, 309, 381, 432, 475, 481, 555, 586, 600, 640, 671, 708, 754, 795, 818, 838, 894, 903, 936, 1042, 1057, 1075, 1084, 1131, 1157, 1173, 1205, 1227, 1251, 1354, 1400, 1472, 1507, 1517, 1583, 2162, 3149, 3155, 3161, 3215, 3232, 3238, 3251, 3464
Zero-point energy: 86.7 kcal/mol
Entropy at 298.15 K (vibrations below 60 cm^-1 counted as 60): 401.0 J/(mol K)
Rotational constants (GHz): 3.790, 0.643, 0.572

## CS/C=C(\O)Cc1cccs1, C8H10OS2

Frequencies (harmonic, cm-1): 31, 38, 66, 71, 119, 159, 222, 263, 288, 314, 351, 476, 549, 556, 585, 635, 660, 708, 721, 726, 764, 770, 843, 847, 872, 916, 939, 944, 975, 992, 1061, 1097, 1155, 1161, 1224, 1286, 1290, 1335, 1355, 1395, 1416, 1472, 1474, 1484, 1489, 1584, 1682, 3042, 3050, 3083, 3146, 3149, 3206, 3207, 3225, 3256, 3634
Zero-point energy: 102.0 kcal/mol
Entropy at 298.15 K (vibrations below 60 cm^-1 counted as 60): 458.2 J/(mol K)
Rotational constants (GHz): 1.485, 0.443, 0.404